A relaxed molecule: computed positions (nm); atoms in no particular order

{"atoms": ["C", "H", "O", "H", "H", "H", "C", "S", "H", "C", "H", "C", "C", "O", "H", "H"],
 "positions": [[0.0389, 0.1688, -0.0619], [0.0033, 0.0025, -0.1916], [0.1097, 0.2111, 0.0264], [-0.0168, 0.2364, -0.1281], [0.1715, -0.0272, 0.0613], [0.2109, -0.2566, -0.0152], [0.117, -0.0684, -0.0225], [-0.1533, -0.0194, -0.0199], [-0.2171, -0.0008, 0.2034], [0.0159, 0.0215, -0.0849], [0.0841, -0.2351, -0.1478], [0.1383, -0.1933, -0.0639], [-0.1215, 0.0141, 0.1537], [-0.2449, 0.0867, -0.0674], [-0.0878, 0.1166, 0.1666], [-0.0482, -0.0568, 0.1917]]}

Bonds of each atom but hydrogen, with their lengths:
C1: O3 0.1208, H4 0.1098, C10 0.1508
O3: C1 0.1208
C7: H5 0.1081, C10 0.1490, C12 0.1333
S8: C10 0.1858, C13 0.1796, O14 0.1480
C10: C1 0.1508, H2 0.1091, C7 0.1490, S8 0.1858
C12: H6 0.1079, C7 0.1333, H11 0.1083
C13: S8 0.1796, H9 0.1088, H15 0.1087, H16 0.1088
O14: S8 0.1480

Double bonds: C1=O3, C7=C12, S8=O14

C10 [C@H]: H2, C1, S8 anticlockwise seen from C7

SMILES: C=C[C@H](C=O)[S@@](C)=O

Atoms in the order of the SMILES: C12, C7, C10, C1, O3, S8, C13, O14